## Electron affinities of radicals, computed (isolated molecules, 298.15 K, ±0.5 kcal/mol)

radical	anion	electron affinity (kcal/mol)
[CH2]C(=O)Oc1cnc(N(C)C)cn1	[CH2-]C(=O)Oc1cnc(N(C)C)cn1	52.0
[CH2]C(=O)Oc1cnc(N)cn1	[CH2-]C(=O)Oc1cnc(N)cn1	52.9
[CH2]C(=O)Oc1cnc(C2CC2)cn1	[CH2-]C(=O)Oc1cnc(C2CC2)cn1	55.9
[CH2]C(=O)Oc1cnccn1	[CH2-]C(=O)Oc1cnccn1	57.4
CC(=O)Oc1cnc([NH])cn1	CC(=O)Oc1cnc([NH-])cn1	57.7
[CH2]C(=O)Oc1cnc(F)cn1	[CH2-]C(=O)Oc1cnc(F)cn1	59.7
[CH2]C(=O)Oc1cnc(Cl)cn1	[CH2-]C(=O)Oc1cnc(Cl)cn1	61.5
[CH2]C(=O)Oc1cnc(C=O)cn1	[CH2-]C(=O)Oc1cnc(C=O)cn1	65.5